## Bonds broken and formed, calculated (isolated molecules, 298.15 K, bond dissociation enthalpies in kJ/mol, ±2 kJ/mol)

CO[SiH2]c1ccc(OC)cc1 + ClCl → Cl + CO[SiH2]c1ccc(OC)cc1Cl: ΔH -127.3 kJ/mol
  broken: H-C in CO[SiH2]c1ccc(OC)cc1 465.2, Cl-Cl in ClCl 242.0
  formed: H-Cl in Cl 431.1, C-Cl in CO[SiH2]c1ccc(OC)cc1Cl 403.4

NC(=O)CC(O)CCO + O → OO + NC(=O)CCCCO: ΔH 282.4 kJ/mol
  broken: O-C in NC(=O)CC(O)CCO 408.8, O-H in O 496.4
  formed: O-O in OO 209.5, C-H in NC(=O)CCCCO 413.3